Computed conformers of OB(O)c1nncc(Nc2c[nH]c(S)n2)n1 (gas phase, atoms numbered as in the SMILES, hydrogens last, ±0.1 kcal/mol)

conformer: shape | ΔE (kcal/mol)
1: H17-O1-B2-O3 0°; O1-B2-O3-H18 180°; O1-B2-C4-N5 -180°; C7-C8-N9-C10 179°; C8-N9-C10-C11 0°; hydrogen bond O3-H···N5 2.22 Å | 0.00
2: H17-O1-B2-O3 180°; O1-B2-O3-H18 -180°; O1-B2-C4-N5 178°; C7-C8-N9-C10 180°; C8-N9-C10-C11 -3°; hydrogen bond O3-H···N5 2.30 Å | 0.75
3: H17-O1-B2-O3 180°; O1-B2-O3-H18 180°; O1-B2-C4-N5 180°; C7-C8-N9-C10 1°; C8-N9-C10-C11 -148° | 2.79
4: H17-O1-B2-O3 180°; O1-B2-O3-H18 -180°; O1-B2-C4-N5 -180°; C7-C8-N9-C10 4°; C8-N9-C10-C11 30° | 2.90
5: H17-O1-B2-O3 0°; O1-B2-O3-H18 180°; O1-B2-C4-N5 -6°; C7-C8-N9-C10 179°; C8-N9-C10-C11 -4°; hydrogen bond O3-H···N16 2.23 Å | 4.32